## Conformers, computed (gas phase, atoms numbered as in the SMILES, hydrogens last, ±0.004 eV)

### FC(F)(F)O[C@H]1CCCCC[C@@H]1CC[C@@H]1CCS[C@H](S)C1

conformer	shape	relative energy (eV)
1	F1-C2-O5-C6 -58°; C2-O5-C6-C7 108°; C11-C12-C13-C14 58°; C12-C13-C14-C15 170°; C13-C14-C15-C16 -172°; C14 on C15 equatorial; S20 on C19 equatorial	0.000
2	F1-C2-O5-C6 64°; C2-O5-C6-C7 102°; C11-C12-C13-C14 59°; C12-C13-C14-C15 172°; C13-C14-C15-C16 -70°; C14 on C15 equatorial; S20 on C19 equatorial	0.056
3	F1-C2-O5-C6 -178°; C2-O5-C6-C7 108°; C11-C12-C13-C14 56°; C12-C13-C14-C15 176°; C13-C14-C15-C16 -69°; C14 on C15 equatorial; S20 on C19 equatorial	0.089
4	F1-C2-O5-C6 64°; C2-O5-C6-C7 98°; C11-C12-C13-C14 76°; C12-C13-C14-C15 -176°; C13-C14-C15-C16 -57°	0.093
5	F1-C2-O5-C6 -56°; C2-O5-C6-C7 101°; C11-C12-C13-C14 60°; C12-C13-C14-C15 174°; C13-C14-C15-C16 -70°; C14 on C15 equatorial; S20 on C19 equatorial	0.123

### FC(F)(F)O[C@H]1CCCCC[C@H]1OCc1nncc2nscc12

conformer	shape	relative energy (eV)
1	F1-C2-O5-C6 63°; C2-O5-C6-C7 107°; C11-C12-O13-C14 -71°; C12-O13-C14-C15 -169°; O13-C14-C15-N16 -140°	0.000
2	F1-C2-O5-C6 58°; C2-O5-C6-C7 130°; C11-C12-O13-C14 -86°; C12-O13-C14-C15 -72°; O13-C14-C15-N16 123°	0.004
3	F1-C2-O5-C6 -175°; C2-O5-C6-C7 104°; C11-C12-O13-C14 -81°; C12-O13-C14-C15 -70°; O13-C14-C15-N16 131°	0.021
4	F1-C2-O5-C6 59°; C2-O5-C6-C7 129°; C11-C12-O13-C14 -71°; C12-O13-C14-C15 99°; O13-C14-C15-N16 -124°	0.030
5	F1-C2-O5-C6 63°; C2-O5-C6-C7 101°; C11-C12-O13-C14 -134°; C12-O13-C14-C15 73°; O13-C14-C15-N16 -131°	0.068

### FC(F)(F)O[C@H]1CCCCCCS1

conformer	shape	relative energy (eV)
1	F1-C2-O5-C6 175°; C2-O5-C6-C7 140°	0.000
2	F1-C2-O5-C6 -66°; C2-O5-C6-C7 135°	0.013
3	F1-C2-O5-C6 59°; C2-O5-C6-C7 118°	0.018
4	F1-C2-O5-C6 175°; C2-O5-C6-C7 139°	0.029
5	F1-C2-O5-C6 -64°; C2-O5-C6-C7 129°	0.078